# Computed electron affinities of radicals (gas phase, 298.15 K, machine-learned potential, ±0.5 kcal/mol)

{"radical": "[CH2]C(=O)Oc1ccc(Br)cn1", "anion": "[CH2-]C(=O)Oc1ccc(Br)cn1", "electron_affinity_kcal_per_mol": 57.7}